Calculated conformers (gas phase, atoms numbered as in the SMILES, hydrogens last, ±0.004 eV):

O=Cc1cc(Cl)cc(-c2ccccc2)c1

{"conformer": "1", "shape": "O1-C2-C3-C4 -180°; C7-C8-C9-C10 -142°", "energy_above_the_lowest_ev": 0.000}
{"conformer": "2", "shape": "O1-C2-C3-C4 0°; C7-C8-C9-C10 -90°", "energy_above_the_lowest_ev": 0.098}

CC(=O)/C=C/C1CC1

{"conformer": "1", "shape": "C1-C2-C4-C5 0°; C4-C5-C6-C7 -34°", "energy_above_the_lowest_ev": 0.000}
{"conformer": "2", "shape": "C1-C2-C4-C5 0°; C4-C5-C6-C7 -78°", "energy_above_the_lowest_ev": 0.004}
{"conformer": "3", "shape": "C1-C2-C4-C5 -178°; C4-C5-C6-C7 43°", "energy_above_the_lowest_ev": 0.022}
{"conformer": "4", "shape": "C1-C2-C4-C5 178°; C4-C5-C6-C7 -7°", "energy_above_the_lowest_ev": 0.024}

CC(=O)/C=C\C1CC1

{"conformer": "1", "shape": "C1-C2-C4-C5 -178°; C4-C5-C6-C7 -147°", "energy_above_the_lowest_ev": 0.000}
{"conformer": "2", "shape": "C1-C2-C4-C5 0°; C4-C5-C6-C7 -147°", "energy_above_the_lowest_ev": 0.084}